# (KBr)18 clusters by shape (±0.4 kcal/mol), calculated

| shape | neighbours per atom | length × width × height (Å) | energy above the lowest of the shapes tried (kcal/mol) |
| --- | --- | --- | --- |
| block of 3 × 3 × 4 atoms | 4.2 | 9.8 × 6.6 × 6.6 | 0.0 |
| block of 2 × 3 × 6 atoms | 4.0 | 16.1 × 6.5 × 3.4 | 13.1 |
| hollow cage | 3.0 | 14.0 × 8.9 × 8.4 | 88.1 |
| block of 2 × 2 × 9 atoms | 3.8 | 25.3 × 3.4 × 3.3 | 35.2 |
| stack of 6 rings of 6 atoms | 3.7 | 15.9 × 6.5 × 5.6 | 33.5 |
| stack of 3 rings of 12 atoms | 3.3 | 12.1 × 12.0 × 6.4 | 75.0 |

Lowest (Å):
K 0.186 0.176 0.274
Br 0.055 0.030 3.349
K 0.109 0.085 6.584
Br 0.143 0.114 9.693
Br 0.035 3.279 0.054
K 0.047 3.272 3.346
Br 0.006 3.271 6.507
K 0.107 3.269 9.751
K 0.180 6.382 0.283
Br 0.039 6.513 3.357
K 0.102 6.457 6.593
Br 0.138 6.425 9.702
Br 3.289 0.036 0.049
K 3.296 0.037 3.339
Br 3.296 -0.014 6.500
K 3.299 0.080 9.743
K 3.284 3.284 0.070
Br 3.287 3.277 3.274
K 3.291 3.273 6.585
Br 3.299 3.271 9.815
Br 3.282 6.533 0.058
K 3.282 6.516 3.348
Br 3.287 6.560 6.508
K 3.294 6.461 9.752
K 6.392 0.181 0.265
Br 6.539 0.039 3.341
K 6.481 0.096 6.577
Br 6.454 0.122 9.685
Br 6.533 3.285 0.045
K 6.527 3.281 3.336
Br 6.577 3.281 6.496
K 6.490 3.277 9.739
K 6.386 6.389 0.274
Br 6.524 6.522 3.349
K 6.473 6.467 6.583
Br 6.450 6.433 9.692


# (SiC)6 clusters by shape (±0.4 kcal/mol)

{"shape": "six-sided drum", "neighbours per atom": "3.0", "length × width × height (Å)": "3.8 × 3.3 × 2.0", "energy above the lowest (kcal/mol)": "83.8"}
{"shape": "flat ring", "neighbours per atom": "2.0", "length × width × height (Å)": "6.7 × 5.9 × 0.1", "energy above the lowest (kcal/mol)": "157.9"}
{"shape": "irregular", "neighbours per atom": "2.5", "length × width × height (Å)": "6.3 × 2.6 × 2.5", "energy above the lowest (kcal/mol)": "0.0"}
{"shape": "block of 2 × 2 × 3 atoms", "neighbours per atom": "3.3", "length × width × height (Å)": "3.8 × 2.0 × 2.0", "energy above the lowest (kcal/mol)": "124.7"}
{"shape": "flat sheet", "neighbours per atom": "2.7", "length × width × height (Å)": "9.0 × 2.2 × 0.0", "energy above the lowest (kcal/mol)": "170.3"}

Lowest (Å):
12
C6Si6
Si      0.815     -0.432      2.029
Si     -1.768      0.064     -0.261
C      -1.115     -0.309      1.576
Si     -1.266     -2.004      1.386
Si      3.698      1.918     -0.640
C       2.236      1.127     -0.126
C       0.520      1.459     -1.647
C       1.920      1.764     -1.395
Si     -0.657      1.520      1.457
Si      1.048      2.428     -2.992
C       1.076      0.419      0.369
C       0.001      0.627     -0.583


# (ZnO)12 clusters by shape (from a machine-learned potential, ±0.017 eV)

| shape | neighbours per atom | length × width × height (Å) | energy above the lowest of the shapes tried (eV) |
| --- | --- | --- | --- |
| stack of 2 rings of 12 atoms | 3.0 | 7.0 × 7.0 × 2.2 | 3.24 |
| stack of 4 rings of 6 atoms | 3.5 | 5.9 × 4.2 × 3.7 | 1.52 |
| block of 2 × 2 × 6 atoms | 3.7 | 9.5 × 2.3 × 2.3 | 3.62 |
| stack of 3 rings of 8 atoms | 3.3 | 4.8 × 4.8 × 4.1 | 1.55 |
| hollow cage | 3.0 | 5.6 × 5.4 × 5.1 | 0.00 |

Lowest (Å):
atom,x,y,z
O,0.373,0.179,3.072
Zn,0.019,-1.595,2.379
Zn,2.010,0.136,2.037
O,1.840,-1.771,1.742
Zn,-0.816,1.410,2.371
O,-1.527,-2.198,1.562
Zn,-2.614,-0.711,0.964
O,-2.511,1.055,1.504
O,2.628,1.410,0.848
O,-0.430,2.861,1.147
Zn,1.197,2.599,0.307
Zn,1.869,-2.165,-0.065
Zn,2.598,0.730,-0.966
O,2.495,-1.035,-1.508
Zn,-1.213,-2.578,-0.312
O,0.414,-2.842,-1.150
O,-2.644,-1.389,-0.851
Zn,-1.883,2.183,0.060
O,-1.853,1.792,-1.747
Zn,-2.027,-0.115,-2.041
O,1.512,2.217,-1.566
Zn,-0.033,1.612,-2.384
Zn,0.800,-1.392,-2.375
O,-0.390,-0.162,-3.076